## Computed bond strengths of CC(=O)CCCCN(C)C (isolated molecules, 298.15 K, ±0.02 eV)

bond: radicals formed | bond dissociation enthalpy (eV)
C-N: C[N]CCCCC(C)=O + [CH3] (methyl radical) | 3.429
C-N: [CH2]CCCC(C)=O + C[N]C | 3.468
C-C: [CH2]CCC(C)=O + [CH2]N(C)C | 3.548
C-C: C[C]=O (acetyl radical) + [CH2]CCCN(C)C | 3.671
C-C: [CH2]C(C)=O + [CH2]CCN(C)C | 3.677
C-C: [CH3] (methyl radical) + CN(C)CCCC[C]=O | 3.677
C-C: [CH2]CC(C)=O + [CH2]CN(C)C | 3.892
C-H: CC(=O)[CH]CCCN(C)C + [H] (hydrogen atom) | 3.955
C-H: [CH2]N(C)CCCCC(C)=O + [H] (hydrogen atom) | 3.979
C-H: CC(=O)CCC[CH]N(C)C + [H] (hydrogen atom) | 3.999
C-H: [CH2]C(=O)CCCCN(C)C + [H] (hydrogen atom) | 4.190
C-H: CC(=O)CC[CH]CN(C)C + [H] (hydrogen atom) | 4.249
C-H: CC(=O)C[CH]CCN(C)C + [H] (hydrogen atom) | 4.273